Vibrations of CS[C@@H]1CC[C@H]([C@H](CCOc2ccc(O)cc2)C(=O)O)C1, C16H22O4S (computed, isolated molecules, harmonic)

Harmonic vibrations (cm^-1): 13, 19, 26, 30, 44, 46, 77, 88, 112, 135, 149, 162, 167, 178, 192, 217, 258, 271, 292, 322, 352, 371, 382, 401, 419, 426, 444, 510, 520, 547, 584, 640, 647, 652, 669, 684, 715, 747, 777, 778, 806, 814, 836, 843, 864, 891, 898, 932, 936, 944, 954, 962, 975, 998, 1025, 1027, 1060, 1064, 1082, 1094, 1114, 1121, 1134, 1141, 1159, 1164, 1184, 1196, 1210, 1218, 1247, 1273, 1274, 1282, 1290, 1302, 1308, 1309, 1324, 1330, 1338, 1346, 1352, 1362, 1366, 1369, 1396, 1428, 1439, 1475, 1475, 1487, 1490, 1492, 1496, 1504, 1524, 1555, 1648, 1676, 1810, 2995, 3028, 3032, 3034, 3038, 3041, 3042, 3054, 3062, 3066, 3102, 3106, 3108, 3115, 3127, 3143, 3170, 3202, 3208, 3221, 3755, 3850
Zero-point energy: 946.1 kJ/mol
Entropy at 298.15 K (vibrations below 60 cm^-1 counted as 60): 647.7 J/(mol K)
Rotational constants (GHz): 0.601, 0.089, 0.083